Computed electron affinities of radicals (gas phase, 298.15 K, ±0.02 eV)

{"radical": "[CH2]C(=O)OCNS(=O)(=O)C[N+](=O)[O-]", "anion": "[CH2-]C(=O)OCNS(=O)(=O)C[N+](=O)[O-]", "electron_affinity_ev": 2.851}
{"radical": "CC(=O)OC[N]S(=O)(=O)C[N+](=O)[O-]", "anion": "CC(=O)OC[N-]S(=O)(=O)C[N+](=O)[O-]", "electron_affinity_ev": 4.160}
{"radical": "[CH2]S(=O)(=O)COCOCC(F)F", "anion": "[CH2-]S(=O)(=O)COCOCC(F)F", "electron_affinity_ev": 2.593}
{"radical": "CS(=O)(=O)[CH]OCOCC(F)F", "anion": "CS(=O)(=O)[CH-]OCOCC(F)F", "electron_affinity_ev": 2.205}
{"radical": "O=C([CH]OC(F)(F)F)OCCl", "anion": "O=C([CH-]OC(F)(F)F)OCCl", "electron_affinity_ev": 2.518}
{"radical": "O=CC1=NC([N+](=O)[O-])=C[N]1", "anion": "O=Cc1nc([N+](=O)[O-])c[n-]1", "electron_affinity_ev": 4.371}
{"radical": "[CH2]C(=O)Nc1cocc1N", "anion": "[CH2-]C(=O)Nc1cocc1N", "electron_affinity_ev": 1.988}
{"radical": "CC(=O)[N]c1cocc1N", "anion": "CC(=O)[N-]c1cocc1N", "electron_affinity_ev": 2.561}
{"radical": "CC(=O)Nc1cocc1[NH]", "anion": "CC(=O)Nc1cocc1[NH-]", "electron_affinity_ev": 1.601}
{"radical": "CC(C)CC([O])CC1CC1", "anion": "CC(C)CC([O-])CC1CC1", "electron_affinity_ev": 2.128}